# Enthalpies of homolysis of N#CC1CCCC([N+](=O)[O-])C1 (computed, gas phase, 298.15 K, ±0.5 kcal/mol)

{"bond": "C-C", "radicals_formed": "[C]#N + O=[N+]([O-])C1C[CH]CCC1", "enthalpy_of_homolysis_kcal_per_mol": 118.6}
{"bond": "C-H", "radicals_formed": "N#C[C]1CCCC([N+](=O)[O-])C1 + [H] (hydrogen atom)", "enthalpy_of_homolysis_kcal_per_mol": 91.0}
{"bond": "C-H", "radicals_formed": "N#CC1[CH]CCC([N+](=O)[O-])C1 + [H] (hydrogen atom)", "enthalpy_of_homolysis_kcal_per_mol": 100.6}
{"bond": "C-H", "radicals_formed": "N#CC1C[CH]CC([N+](=O)[O-])C1 + [H] (hydrogen atom)", "enthalpy_of_homolysis_kcal_per_mol": 99.8}
{"bond": "C-H", "radicals_formed": "N#CC1CC[CH]C([N+](=O)[O-])C1 + [H] (hydrogen atom)", "enthalpy_of_homolysis_kcal_per_mol": 99.8}
{"bond": "C-H", "radicals_formed": "N#CC1CCC[C]([N+](=O)[O-])C1 + [H] (hydrogen atom)", "enthalpy_of_homolysis_kcal_per_mol": 95.2}
{"bond": "C-H", "radicals_formed": "N#CC1[CH]C([N+](=O)[O-])CCC1 + [H] (hydrogen atom)", "enthalpy_of_homolysis_kcal_per_mol": 100.6}
{"bond": "C-N", "radicals_formed": "N#CC1C[CH]CCC1 + O=[N+][O-]", "enthalpy_of_homolysis_kcal_per_mol": 61.3}